## Bond lengths and angles of COC[C@@H](C=O)CN (computed, gas phase, atoms numbered as in the SMILES, hydrogens last)

bond: length (Å)
C1-O2: 1.409
O2-C3: 1.411
C3-C4: 1.519
C4-C5: 1.506
C5=O6: 1.208
C4-C7: 1.523
C7-N8: 1.461
C1-H9: 1.094
C1-H10: 1.094
C1-H11: 1.086
C3-H12: 1.094
C3-H13: 1.098
C4-H14: 1.098
C5-H15: 1.106
C7-H16: 1.089
C7-H17: 1.094
N8-H18: 1.010
N8-H19: 1.011

angle: value (degrees)
C1-O2-C3: 111.4
O2-C3-C4: 107.8
C3-C4-C5: 110.3
C3-C4-C7: 112.8
C5-C4-C7: 112.4
C4-C5-O6: 124.7
C4-C7-N8: 110.5